Conformers (calculated, gas phase, atoms numbered as in the SMILES, hydrogens last, ±0.4 kJ/mol)

C[C@@H](c1ccc2c(c1)CCN2)[C@@H]1N[C@H]2SCC[C@]2(C(N)=O)S1

conformer: shape, relative energy (kJ/mol)
1: C1-C2-C3-C4 58°; C1-C2-C12-N13 -178°; C17-C18-C19-N20 157°; C18-C19-N20-H42 -173°; hydrogen bond N20-H···N13 1.99 Å, 0.0
2: C1-C2-C3-C4 60°; C1-C2-C12-N13 -178°; C17-C18-C19-N20 157°; C18-C19-N20-H42 -173°; hydrogen bond N20-H···N13 2.00 Å, 0.3
3: C1-C2-C3-C4 34°; C1-C2-C12-N13 -77°; C17-C18-C19-N20 156°; C18-C19-N20-H42 -19°; hydrogen bond N20-H···N13 2.01 Å, 3.4
4: C1-C2-C3-C4 35°; C1-C2-C12-N13 -76°; C17-C18-C19-N20 156°; C18-C19-N20-H42 -173°; hydrogen bond N20-H···N13 2.01 Å, 3.9
5: C1-C2-C3-C4 -145°; C1-C2-C12-N13 58°; C17-C18-C19-N20 155°; C18-C19-N20-H42 -173°; hydrogen bond N20-H···N13 2.02 Å, 8.0

C[C@@H](c1ccc2c(c1)OCCC2)[C@@H]1CCc2ccccc2N1

1: C1-C2-C3-C4 -153°; C1-C2-C13-C14 56°, 0.0
2: C1-C2-C3-C4 -116°; C1-C2-C13-C14 180°, 1.7
3: C1-C2-C3-C4 64°; C1-C2-C13-C14 180°, 1.8
4: C1-C2-C3-C4 -124°; C1-C2-C13-C14 178°, 2.1
5: C1-C2-C3-C4 62°; C1-C2-C13-C14 177°, 2.3

C[C@@H](c1ccc2c(c1)OCCC2)[C@H]1CCc2ccccc2N1

1: C1-C2-C3-C4 -134°; C1-C2-C13-C14 58°, 0.0
2: C1-C2-C3-C4 57°; C1-C2-C13-C14 60°, 0.3
3: C1-C2-C3-C4 60°; C1-C2-C13-C14 61°, 0.4
4: C1-C2-C3-C4 55°; C1-C2-C13-C14 60°, 0.5
5: C1-C2-C3-C4 53°; C1-C2-C13-C14 58°, 0.6

C[C@@H](c1ccc2c(ccc3ccncc32)n1)n1cc(N)nn1

1: C1-C2-C3-C4 83°; C1-C2-N17-C18 158°; C18-C19-N20-H35 -168°, 0.0
2: C1-C2-C3-C4 77°; C1-C2-N17-C18 157°; C18-C19-N20-H35 -168°, 0.1
3: C1-C2-C3-C4 72°; C1-C2-N17-C18 154°; C18-C19-N20-H35 45°, 0.2
4: C1-C2-C3-C4 -161°; C1-C2-N17-C18 -64°; C18-C19-N20-H35 -171°, 1.5
5: C1-C2-C3-C4 125°; C1-C2-N17-C18 -42°; C18-C19-N20-H35 45°, 1.9